**Electron affinities of radicals, calculated (isolated molecules, 298.15 K, ±0.02 eV)**

radical,anion,electron affinity (eV)
CC(=O)CNC(=O)[CH]C(C)C,CC(=O)CNC(=O)[CH-]C(C)C,1.739
CN(C)[CH]C(=O)Nc1cccc(C(N)=O)c1,CN(C)[CH-]C(=O)Nc1cccc(C(N)=O)c1,1.740
COC(=O)[CH]CCCC(=O)N=[N+]=[N-],COC(=O)[CH-]CCCC(=O)N=[N+]=[N-],1.803
CC(=O)[CH]NC(=O)CC(C)C,CC(=O)[CH-]NC(=O)CC(C)C,1.849
[CH2]C(=O)NCC(=O)c1ccc(Cl)cc1,[CH2-]C(=O)NCC(=O)c1ccc(Cl)cc1,2.035
[O]Cc1cn[nH]c1,[O-]Cc1cn[nH]c1,2.052
C=C(C)C1[N]C1c1ccc([N+](=O)[O-])cc1,C=C(C)C1[N-]C1c1ccc([N+](=O)[O-])cc1,2.059
O=C(CCCl)[C](O)S,O=C(CCCl)[C-](O)S,2.104
CS(=O)(=O)[CH]CCCCC(F)(F)F,CS(=O)(=O)[CH-]CCCCC(F)(F)F,2.185
CC(=O)N[CH]C(=O)c1ccc(Cl)cc1,CC(=O)N[CH-]C(=O)c1ccc(Cl)cc1,2.230
[CH2]C(=O)CNC(=O)CC(C)C,[CH2-]C(=O)CNC(=O)CC(C)C,2.366
COC(=O)CCC[CH]C(=O)N=[N+]=[N-],COC(=O)CCC[CH-]C(=O)N=[N+]=[N-],2.376
[CH2]S(=O)(=O)CCCCCC(F)(F)F,[CH2-]S(=O)(=O)CCCCCC(F)(F)F,2.469
O=C([CH]CCl)C(O)S,O=C([CH-]CCl)C(O)S,2.935
CN(C)CC(=O)[N]c1cccc(C(N)=O)c1,CN(C)CC(=O)[N-]c1cccc(C(N)=O)c1,3.097
O=C(CCCl)C(O)[S],O=C(CCCl)C(O)[S-],3.117
CN(C)CC(=O)Nc1cccc(C([NH])=O)c1,CN(C)CC(=O)Nc1cccc(C([NH-])=O)c1,3.134
CC(=O)C[N]C(=O)CC(C)C,CC(=O)C[N-]C(=O)CC(C)C,3.154
OCC1=C[N]N=C1,OCc1cn[n-]c1,3.188
CC(=O)[N]CC(=O)c1ccc(Cl)cc1,CC(=O)[N-]CC(=O)c1ccc(Cl)cc1,3.285